Reaction thermochemistry (calculated, isolated molecules, 298.15 K, from a machine-learned potential, ±0.7 kcal/mol):

| reaction | heat of reaction (kcal/mol) |
| --- | --- |
| CN(C)C1CCC([N+](=O)[O-])CC1 + 3 [H][H] -> CN(C)C1CCC(N)CC1 + 2 O | -102.3 |
| CN(C)C1CCC([N+](=O)[O-])CC1 + ClCl -> CN(CCl)C1CCC([N+](=O)[O-])CC1 + Cl | -34.7 |
| CN(C)C1CCC([N+](=O)[O-])CC1 + ClCl -> CN(C)C1CCC([N+](=O)[O-])C(Cl)C1 + Cl | -29.8 |
| COC(=O)C1CCC(Br)CC1 + Cl -> COC(=O)C1CCC(Cl)CC1 + Br | 1.9 |
| COC(=O)C1CCC(Br)CC1 + O -> CO + O=C(O)C1CCC(Br)CC1 | 5.0 |
| COC(=O)C1CCC(Br)CC1 + ClCl -> COC(=O)C1CCC(Cl)(Br)CC1 + Cl | -28.5 |
| COC(=O)C1CCC(Br)CC1 -> COC(=O)C1CC=CCC1 + Br | 18.1 |
| COC(=O)C1CCC(Br)CC1 + C -> CC1CCC(Br)CC1 + COC=O | 8.4 |
| COC(=O)C1CCC(Br)CC1 + ClCl -> O=C(OCCl)C1CCC(Br)CC1 + Cl | -28.1 |
| COC(=O)C1CCC(Br)CC1 + N -> COC(=O)C1CCC(N)CC1 + Br | 5.3 |